# Computed tautomeric equilibria (isolated molecules, 298.15 K, from a machine-learned potential, ±0.02 eV)

tautomer A: tautomer B, ΔH (A to B) (eV), ΔG (A to B) (eV)
- COC1CCN(C(C)(C)C)C(=O)C1: COC1C=C(O)N(C(C)(C)C)CC1, 1.028, 1.023
- COC1CCN(C(C)=O)C(=O)C1: COC1C=C(O)N(C(C)=O)CC1, 0.595, 0.620
- COC1CCN(C(C)=O)C(=O)C1: C=C(O)N1CCC(OC)CC1=O, 0.724, 0.753
- COC1CCN(C(C)=O)C(=O)C1: C=C(O)N1CCC(OC)C=C1O, 1.735, 1.761